## Computed isomers (gas phase, 298.15 K)

### C10H7NO (±0.5 kcal/mol)

{"isomer": "N#Cc1ccc(/C=C/C=O)cc1", "delta_h_relative_to_the_lowest_isomer_listed_kcal_per_mol": 0.0}
{"isomer": "C#Cc1cccc2cc(O)[nH]c12", "delta_h_relative_to_the_lowest_isomer_listed_kcal_per_mol": 13.8}
{"isomer": "C#Cc1ccc2c(O)c[nH]c2c1", "delta_h_relative_to_the_lowest_isomer_listed_kcal_per_mol": 20.5}
{"isomer": "N#Cc1ccc([C@@H]2CC2=O)cc1", "delta_h_relative_to_the_lowest_isomer_listed_kcal_per_mol": 24.2}
{"isomer": "C#Cc1cccc(OCC#N)c1", "delta_h_relative_to_the_lowest_isomer_listed_kcal_per_mol": 39.0}

### C7H16NO2P (±0.5 kcal/mol)

{"isomer": "CN(C)COC(=O)CP(C)C", "delta_h_relative_to_the_lowest_isomer_listed_kcal_per_mol": 0.0}
{"isomer": "CN(C)CC(=O)OCP(C)C", "delta_h_relative_to_the_lowest_isomer_listed_kcal_per_mol": 8.9}
{"isomer": "CO/C(CP(C)C)=N/CCO", "delta_h_relative_to_the_lowest_isomer_listed_kcal_per_mol": 14.1}

### C7H11NO2 (±0.2 kcal/mol)

{"isomer": "CC(=O)CC(=O)/C=C/CN", "delta_h_relative_to_the_lowest_isomer_listed_kcal_per_mol": 0.0}
{"isomer": "CC(=O)CC(=O)/C=C\\CN", "delta_h_relative_to_the_lowest_isomer_listed_kcal_per_mol": 2.8}